# Effects of one substituent, computed (gas phase, 298.15 K, ±2 kJ/mol)

## Bond dissociation enthalpy

substituent	molecule	product	bond dissociation enthalpy (kJ/mol)
aminomethyl	COC1CCN(CN)C1	COC1C[CH]N(CN)C1 + [H]	382.5
carboxy	COC1CCN(C(=O)O)C1	COC1C[CH]N(C(=O)O)C1 + [H]	391.0
methylthio	COC1CCN(SC)C1	COC1C[CH]N(SC)C1 + [H]	383.1
mercapto	COC1CCN(S)C1	COC1C[CH]N(S)C1 + [H]	387.3
ethyl	CCN1CCC(OC)C1	CCN1[CH]CC(OC)C1 + [H]	382.1
tert-butyl	COC1CCN(C(C)(C)C)C1	COC1C[CH]N(C(C)(C)C)C1 + [H]	378.0
vinyl	C=CN1CCC(OC)C1	C=CN1[CH]CC(OC)C1 + [H]	376.4
methoxycarbonyl	COC(=O)N1CCC(OC)C1	COC(=O)N1[CH]CC(OC)C1 + [H]	390.0
ethynyl	C#CN1CCC(OC)C1	C#CN1[CH]CC(OC)C1 + [H]	385.9
acetoxy	COC1CCN(OC(C)=O)C1	COC1C[CH]N(OC(C)=O)C1 + [H]	391.5
methoxy	COC1CCN(OC)C1	COC1C[CH]N(OC)C1 + [H]	396.4
cyclopropyl	COC1CCN(C2CC2)C1	COC1C[CH]N(C2CC2)C1 + [H]	383.8

substituent	molecule	product	bond dissociation enthalpy (kJ/mol)
hydroxy	Oc1ccc2cccc(O)c2c1	Oc1[c]cc2cccc(O)c2c1 + [H]	476.7
chloro	Oc1cccc2ccc(Cl)cc12	Oc1cccc2c[c]c(Cl)cc12 + [H]	479.0
isopropyl	CC(C)c1ccc2cccc(O)c2c1	CC(C)c1[c]cc2cccc(O)c2c1 + [H]	468.3
carbamoyl	NC(=O)c1ccc2cccc(O)c2c1	NC(=O)c1[c]cc2cccc(O)c2c1 + [H]	467.4
tert-butyl	CC(C)(C)c1ccc2cccc(O)c2c1	CC(C)(C)c1[c]cc2cccc(O)c2c1 + [H]	465.6
carboxy	O=C(O)c1ccc2cccc(O)c2c1	O=C(O)c1[c]cc2cccc(O)c2c1 + [H]	478.2
acetamido	CC(=O)Nc1ccc2cccc(O)c2c1	CC(=O)Nc1[c]cc2cccc(O)c2c1 + [H]	472.4
vinyl	C=Cc1ccc2cccc(O)c2c1	C=Cc1[c]cc2cccc(O)c2c1 + [H]	469.2
bromo	Oc1cccc2ccc(Br)cc12	Oc1cccc2c[c]c(Br)cc12 + [H]	477.4
methylthio	CSc1ccc2cccc(O)c2c1	CSc1[c]cc2cccc(O)c2c1 + [H]	474.0
acetoxy	CC(=O)Oc1ccc2cccc(O)c2c1	CC(=O)Oc1[c]cc2cccc(O)c2c1 + [H]	477.5
methylsulfonyl	CS(=O)(=O)c1ccc2cccc(O)c2c1	CS(=O)(=O)c1[c]cc2cccc(O)c2c1 + [H]	478.8

## Deprotonation enthalpy

substituent	molecule	product	deprotonation enthalpy (kJ/mol)
carbamoyl	COC(O)C(=O)CC(N)=O	CO[C-](O)C(=O)CC(N)=O	1460.2
isopropyl	COC(O)C(=O)CC(C)C	CO[C-](O)C(=O)CC(C)C	1525.2
hydroxy	COC(O)C(=O)CO	CO[C-](O)C(=O)CO	1496.8
tert-butyl	COC(O)C(=O)CC(C)(C)C	CO[C-](O)C(=O)CC(C)(C)C	1519.4
H	COC(O)C(C)=O	CO[C-](O)C(C)=O	1538.2
dihydroxyboryl	COC(O)C(=O)CB(O)O	CO[C-](O)C(=O)CB(O)O	1528.7
2-thienyl	COC(O)C(=O)Cc1cccs1	CO[C-](O)C(=O)Cc1cccs1	1507.2